# Conformers (computed, isolated molecules, atoms numbered as in the SMILES, hydrogens last, from a machine-learned potential, ±0.4 kJ/mol)

## O=S(=O)(c1cnnc(Cl)c1)[C@@H]1CO[C@H]2CCCOC[C@@H]2C1

conformer: shape, relative energy (kJ/mol)
1: O1-S2-C4-C5 166°; O1-S2-C11-C12 48°; S2 on C11 equatorial; C15 on C14 equatorial; C19 on C20 equatorial, 0.0
2: O1-S2-C4-C5 -166°; O1-S2-C11-C12 72°; S2 on C11 equatorial; C15 on C14 equatorial; C19 on C20 equatorial, 0.1
3: O1-S2-C4-C5 22°; O1-S2-C11-C12 71°; S2 on C11 equatorial; C15 on C14 equatorial; C19 on C20 equatorial, 0.3
4: O1-S2-C4-C5 157°; O1-S2-C11-C12 179°; S2 on C11 equatorial; C15 on C14 equatorial; C19 on C20 equatorial, 0.8
5: O1-S2-C4-C5 36°; O1-S2-C11-C12 180°; S2 on C11 equatorial; C15 on C14 equatorial; C19 on C20 equatorial, 2.8

## NCCOC(=O)/C=C/C1CC1

1: H12-N1-C2-C3 62°; N1-C2-C3-O4 63°; C2-C3-O4-C5 -174°; C3-O4-C5-O6 0°; O4-C5-C7-C8 3°, 0.0
2: H12-N1-C2-C3 -61°; N1-C2-C3-O4 -62°; C2-C3-O4-C5 177°; C3-O4-C5-O6 0°; O4-C5-C7-C8 180°, 4.3
3: H12-N1-C2-C3 180°; N1-C2-C3-O4 65°; C2-C3-O4-C5 177°; C3-O4-C5-O6 -1°; O4-C5-C7-C8 179°, 4.5
4: H12-N1-C2-C3 -179°; N1-C2-C3-O4 63°; C2-C3-O4-C5 85°; C3-O4-C5-O6 0°; O4-C5-C7-C8 178°, 5.0
5: H12-N1-C2-C3 -49°; N1-C2-C3-O4 -61°; C2-C3-O4-C5 101°; C3-O4-C5-O6 1°; O4-C5-C7-C8 179°, 5.3

## NCCOC(=O)/C=C\C1CC1

1: H12-N1-C2-C3 -63°; N1-C2-C3-O4 65°; C2-C3-O4-C5 -178°; C3-O4-C5-O6 -1°; O4-C5-C7-C8 -177°, 0.0
2: H12-N1-C2-C3 -61°; N1-C2-C3-O4 -62°; C2-C3-O4-C5 -180°; C3-O4-C5-O6 0°; O4-C5-C7-C8 -178°, 0.2
3: H12-N1-C2-C3 61°; N1-C2-C3-O4 60°; C2-C3-O4-C5 85°; C3-O4-C5-O6 1°; O4-C5-C7-C8 179°, 1.4
4: H12-N1-C2-C3 58°; N1-C2-C3-O4 179°; C2-C3-O4-C5 176°; C3-O4-C5-O6 0°; O4-C5-C7-C8 177°, 4.1
5: H12-N1-C2-C3 179°; N1-C2-C3-O4 -64°; C2-C3-O4-C5 180°; C3-O4-C5-O6 1°; O4-C5-C7-C8 -5°, 6.9

## C/N=C(\COC(C)=O)[N+](=O)[O-]

1: N2-C3-C4-O5 123°; C3-C4-O5-C6 -78°; C4-O5-C6-C7 177°; N2-C3-N9-O10 -42°, 0.0
2: N2-C3-C4-O5 57°; C3-C4-O5-C6 67°; C4-O5-C6-C7 177°; N2-C3-N9-O10 145°, 2.5
3: N2-C3-C4-O5 126°; C3-C4-O5-C6 169°; C4-O5-C6-C7 -177°; N2-C3-N9-O10 141°, 4.9
4: N2-C3-C4-O5 58°; C3-C4-O5-C6 -174°; C4-O5-C6-C7 -179°; N2-C3-N9-O10 -32°, 8.3

19
C/N=C(\COC(C)=O)[N+](=O)[O-] conformer 1, 0.0 kJ/mol
C 0.980 2.500 0.468
N 0.589 1.894 -0.791
C 0.662 0.656 -0.952
C 1.126 -0.469 -0.072
O 0.078 -1.429 0.081
C -0.889 -1.072 0.962
C -1.981 -2.092 0.995
O -0.844 -0.054 1.600
N 0.230 0.165 -2.307
O -0.764 0.651 -2.804
O 0.937 -0.704 -2.801
H 0.365 3.382 0.616
H 2.016 2.829 0.385
H 0.867 1.837 1.324
H 1.938 -1.001 -0.556
H 1.436 -0.086 0.894
H -2.616 -1.914 1.855
H -2.569 -1.999 0.083
H -1.563 -3.095 1.021

19
C/N=C(\COC(C)=O)[N+](=O)[O-] conformer 2, 2.5 kJ/mol
C 0.002 -1.655 -1.702
N -0.722 -0.403 -1.803
C -1.178 0.140 -0.772
C -1.101 -0.291 0.673
O 0.262 -0.445 1.085
C 0.952 0.721 1.113
C 2.346 0.513 1.613
O 0.463 1.764 0.768
N -1.967 1.390 -1.003
O -2.911 1.552 -0.235
O -1.654 2.117 -1.917
H -0.074 -2.152 -0.735
H 1.052 -1.449 -1.908
H -0.360 -2.314 -2.487
H -1.548 -1.273 0.799
H -1.611 0.429 1.303
H 2.314 0.117 2.625
H 2.855 -0.217 0.987
H 2.878 1.457 1.596

19
C/N=C(\COC(C)=O)[N+](=O)[O-] conformer 3, 4.9 kJ/mol
C -3.134 0.269 0.096
N -2.214 -0.167 1.124
C -1.029 -0.468 0.864
C -0.241 -0.515 -0.408
O 0.915 0.293 -0.183
C 1.866 0.177 -1.142
C 3.069 0.997 -0.799
O 1.720 -0.508 -2.117
N -0.220 -0.927 2.048
O 0.554 -1.849 1.825
O -0.392 -0.373 3.112
H -3.926 -0.473 0.020
H -2.693 0.422 -0.889
H -3.590 1.196 0.436
H -0.817 -0.119 -1.239
H 0.055 -1.536 -0.637
H 2.773 2.022 -0.587
H 3.772 0.966 -1.623
H 3.531 0.593 0.100

19
C/N=C(\COC(C)=O)[N+](=O)[O-] conformer 4, 8.3 kJ/mol
C -0.744 -2.200 0.142
N -0.927 -1.477 1.386
C -0.276 -0.429 1.592
C 0.721 0.286 0.723
O 0.026 0.600 -0.490
C 0.814 1.146 -1.448
C 0.020 1.459 -2.678
O 1.991 1.329 -1.294
N -0.490 0.198 2.938
O -1.576 0.098 3.463
O 0.496 0.754 3.412
H -0.805 -3.262 0.358
H 0.194 -1.979 -0.370
H -1.570 -1.942 -0.519
H 1.087 1.190 1.197
H 1.576 -0.355 0.510
H 0.651 1.980 -3.388
H -0.347 0.534 -3.117
H -0.843 2.068 -2.418